# Proton affinities (computed, isolated molecules, 298.15 K, from a machine-learned potential, ±2 kJ/mol)

## O=C=NCCc1ccccc1

ion formed,atom,proton affinity (kJ/mol)
O=C=[NH+]CCc1ccccc1,N,821
[OH+]=C=NCCc1ccccc1,O,763

## C=Cc1cscc1C(C)=O

ion formed,atom,proton affinity (kJ/mol)
C=Cc1cscc1C(C)=[OH+],O,879

## O=C(O)C(CF)Nc1ccccc1

ion formed,atom,proton affinity (kJ/mol)
O=C(O)C(CF)[NH2+]c1ccccc1,N,912
OC(=[OH+])C(CF)Nc1ccccc1,O,831

## CC(=O)Nc1ccc2c(C(=O)O)c[nH]c2c1

ion formed,atom,proton affinity (kJ/mol)
CC(=[OH+])Nc1ccc2c(C(=O)O)c[nH]c2c1,O,907
CC(=O)Nc1ccc2c(C(O)=[OH+])c[nH]c2c1,O,879

## C#CCSCOC(C)=O

ion formed,atom,proton affinity (kJ/mol)
C#CCSCOC(C)=[OH+],O,843
C#CC[SH+]COC(C)=O,S,823
C#CCSC[OH+]C(C)=O,O,776

## N#Cc1ccc(C(=O)CCC=O)cc1

ion formed,atom,proton affinity (kJ/mol)
N#Cc1ccc(C(=[OH+])CCC=O)cc1,O,833
[NH+]#Cc1ccc(C(=O)CCC=O)cc1,N,812

## C#CCCOC=CSC

ion formed,atom,proton affinity (kJ/mol)
C#CCCOC=C[SH+]C,S,867
C#CCC[OH+]C=CSC,O,821

## C1CCNSCC1

ion formed,atom,proton affinity (kJ/mol)
C1CC[NH2+]SCC1,N,907
C1CCN[SH+]CC1,S,862